Conformers of CP(C)Nc1nsnc1C(=O)Cc1ccc2ccccc2c1, computed (gas phase, atoms numbered as in the SMILES, hydrogens last, ±0.4 kJ/mol)

{"conformer": "1", "shape": "C1-P2-N4-C5 -52°; P2-N4-C5-N6 2°; N8-C9-C10-O11 177°; C9-C10-C12-C13 -84°; C10-C12-C13-C14 -69°; hydrogen bond N4-H···O11 2.00 Å", "energy_above_the_lowest_kj_per_mol": 0.0}
{"conformer": "2", "shape": "C1-P2-N4-C5 -49°; P2-N4-C5-N6 -5°; N8-C9-C10-O11 -175°; C9-C10-C12-C13 79°; C10-C12-C13-C14 -113°; hydrogen bond N4-H···O11 2.01 Å", "energy_above_the_lowest_kj_per_mol": 1.4}
{"conformer": "3", "shape": "C1-P2-N4-C5 -52°; P2-N4-C5-N6 1°; N8-C9-C10-O11 178°; C9-C10-C12-C13 171°; C10-C12-C13-C14 66°; hydrogen bond N4-H···O11 2.01 Å", "energy_above_the_lowest_kj_per_mol": 5.7}
{"conformer": "4", "shape": "C1-P2-N4-C5 -51°; P2-N4-C5-N6 0°; N8-C9-C10-O11 179°; C9-C10-C12-C13 178°; C10-C12-C13-C14 -76°; hydrogen bond N4-H···O11 2.01 Å", "energy_above_the_lowest_kj_per_mol": 5.7}
{"conformer": "5", "shape": "C1-P2-N4-C5 92°; P2-N4-C5-N6 -3°; N8-C9-C10-O11 178°; C9-C10-C12-C13 -79°; C10-C12-C13-C14 108°; hydrogen bond N4-H···O11 2.04 Å", "energy_above_the_lowest_kj_per_mol": 8.0}